Conformers of O=C/C=C\C1CC1, computed (gas phase, atoms numbered as in the SMILES, hydrogens last, from a machine-learned potential, ±0.4 kJ/mol):

| conformer | shape | ΔE (kJ/mol) |
| --- | --- | --- |
| 1 | O1-C2-C3-C4 1°; C3-C4-C5-C6 -147° | 0.00 |
| 2 | O1-C2-C3-C4 180°; C3-C4-C5-C6 144° | 10.00 |
| 3 | O1-C2-C3-C4 180°; C3-C4-C5-C6 -36° | 12.61 |
| 4 | O1-C2-C3-C4 0°; C3-C4-C5-C6 -37° | 16.73 |